Calculated positions (Å), relaxed molecules. Atoms in the order of the SMILES, hydrogens last

C[S@@](=O)CSC(=O)CB(O)O

20
C[S@@](=O)CSC(=O)CB(O)O
C -0.751 3.338 -1.411
S -1.419 1.791 -0.786
O -2.788 1.666 -1.332
C -0.368 0.738 -1.830
S -0.560 -0.982 -1.372
C 0.594 -1.023 -0.033
O 1.249 -0.052 0.292
C 0.683 -2.347 0.663
B 0.679 -2.209 2.249
O 1.126 -1.098 2.880
O 0.238 -3.276 2.963
H -1.336 4.134 -0.956
H 0.294 3.427 -1.117
H -0.865 3.364 -2.493
H 0.677 1.025 -1.718
H -0.720 0.862 -2.853
H -0.083 -3.036 0.312
H 1.654 -2.775 0.390
H 1.399 -0.425 2.243
H 0.299 -3.120 3.908

N#CC[C@@H](O)CC(=O)CO

C4 [C@@H]: H13, O5, C6 clockwise seen from C3

19
N#CC[C@@H](O)CC(=O)CO
N -2.807 1.343 1.440
C -2.281 1.248 0.415
C -1.508 1.153 -0.823
C -0.019 1.367 -0.528
O 0.212 2.663 -0.015
C 0.561 0.311 0.404
C 0.652 -1.065 -0.203
O 0.222 -1.330 -1.308
C 1.327 -2.143 0.613
O 1.321 -3.369 -0.052
H -1.665 0.179 -1.282
H -1.849 1.925 -1.510
H 0.507 1.330 -1.480
H -0.276 2.761 0.808
H 1.563 0.623 0.704
H -0.027 0.245 1.325
H 0.812 -2.220 1.576
H 2.351 -1.816 0.823
H 0.902 -3.206 -0.906

COC[C@@H](Cl)CCCl

C4 [C@@H]: H14, Cl5, C6 clockwise seen from C3

18
COC[C@@H](Cl)CCCl
C -0.458 0.515 2.870
O 0.129 0.356 1.598
C -0.480 -0.687 0.877
C 0.207 -0.776 -0.471
Cl -0.501 -2.183 -1.331
C 0.034 0.486 -1.291
C 0.724 0.458 -2.637
Cl 2.498 0.302 -2.461
H -1.520 0.766 2.784
H -0.361 -0.397 3.466
H 0.064 1.327 3.368
H -1.550 -0.488 0.733
H -0.380 -1.639 1.409
H 1.261 -1.005 -0.337
H -1.032 0.653 -1.459
H 0.415 1.316 -0.696
H 0.549 1.381 -3.181
H 0.397 -0.385 -3.237

C[Si](C)(C)[C@@H]1NC(=O)[C@H]1S

23
C[Si](C)(C)[C@@H]1NC(=O)[C@H]1S
C 1.414 -1.216 0.915
Si -0.326 -0.895 0.327
C -0.905 -2.292 -0.766
C -1.487 -0.645 1.764
C -0.339 0.696 -0.692
N 0.640 0.766 -1.800
C 1.296 1.870 -1.341
O 2.214 2.524 -1.756
C 0.397 1.932 -0.094
S -0.638 3.403 -0.006
H 1.467 -2.167 1.446
H 2.110 -1.265 0.075
H 1.766 -0.441 1.596
H -0.231 -2.439 -1.613
H -1.905 -2.102 -1.159
H -0.940 -3.230 -0.211
H -1.514 -1.527 2.405
H -1.176 0.202 2.378
H -2.505 -0.451 1.423
H -1.347 0.965 -1.025
H 0.708 0.278 -2.678
H 0.926 1.757 0.840
H 0.376 4.276 -0.030

CC#C[C@@H]1COC(=O)[C@H]1C(N)=O

21
CC#C[C@@H]1COC(=O)[C@H]1C(N)=O
C 2.215 -0.284 3.231
C 1.202 -0.352 2.183
C 0.357 -0.380 1.323
C -0.650 -0.442 0.273
C -0.926 -1.874 -0.197
O -1.385 -1.756 -1.555
C -0.961 -0.602 -2.095
O -1.131 -0.326 -3.251
C -0.264 0.239 -1.036
C -0.618 1.723 -1.085
N -0.491 2.288 -2.311
O -0.929 2.327 -0.080
H 1.765 -0.447 4.208
H 2.982 -1.041 3.078
H 2.693 0.692 3.236
H -1.572 0.018 0.629
H -1.704 -2.374 0.373
H -0.018 -2.474 -0.189
H 0.810 0.147 -1.220
H -0.826 3.232 -2.399
H -0.549 1.683 -3.115

N#CCCC(=O)/C=C(\O)c1ccc(C#N)cc1

C7=C8 Z: C5 and O9 on the same side

27
N#CCCC(=O)/C=C(\O)c1ccc(C#N)cc1
N -2.249 6.380 0.027
C -1.405 5.613 0.219
C -0.363 4.615 0.448
C -0.873 3.213 0.137
C 0.187 2.164 0.366
O 1.297 2.495 0.807
C -0.148 0.796 0.062
C 0.767 -0.200 0.249
O 1.978 0.043 0.728
C 0.510 -1.624 -0.038
C 1.357 -2.590 0.511
C 1.137 -3.936 0.266
C 0.068 -4.327 -0.542
C -0.163 -5.717 -0.804
N -0.353 -6.840 -1.019
C -0.776 -3.366 -1.104
C -0.553 -2.024 -0.851
H -0.032 4.677 1.483
H 0.499 4.852 -0.172
H -1.739 2.970 0.759
H -1.214 3.146 -0.897
H -1.137 0.566 -0.296
H 2.022 1.022 0.884
H 2.183 -2.277 1.130
H 1.786 -4.686 0.694
H -1.594 -3.678 -1.737
H -1.197 -1.288 -1.308